Calculated positions (Å), relaxed molecules. Atoms in no particular order

atom,x (Å),y (Å),z (Å)
C1,0.241,0.848,0.076
O2,0.644,-1.235,1.226
H3,2.487,0.266,-1.242
H4,0.435,-1.694,3.170
C5,-0.069,-1.146,2.389
C6,2.520,-0.812,-1.097
H7,-1.725,0.076,1.828
Cl8,-3.189,1.760,-0.628
H9,3.151,-1.275,-1.851
H10,-1.703,0.271,-1.711
S11,0.870,-1.472,-1.344
H12,-1.667,1.883,-2.415
H13,2.862,-1.077,-0.099
C14,0.064,-0.629,0.094
H15,-0.285,2.762,-0.558
C16,-1.661,1.328,-1.484
C17,-1.215,-0.497,2.586
H18,1.058,1.219,0.683
H19,-0.983,-0.926,-0.007
C20,-0.501,1.703,-0.630
H21,-1.653,-0.540,3.570
O22,0.317,-0.812,-2.551

Bonds of each atom but hydrogen, with their lengths:
C1: C14 1.488, H18 1.083, C20 1.334
O2: C5 1.367, C14 1.409
C5: O2 1.367, H4 1.079, C17 1.332
C6: H3 1.088, H9 1.087, S11 1.794, H13 1.088
Cl8: C16 1.804
S11: C6 1.794, C14 1.852, O22 1.483
C14: C1 1.488, O2 1.409, S11 1.852, H19 1.093
C16: Cl8 1.804, H10 1.082, H12 1.084, C20 1.488
C17: C5 1.332, H7 1.078, H21 1.078
C20: C1 1.334, H15 1.083, C16 1.488
O22: S11 1.483

Double bonds: C1=C20, C5=C17, S11=O22

C14 [C@@H]: H19, C1, S11 clockwise seen from O2
C1=C20 Z: C14 and C16 on the same side

SMILES: C=CO[C@@H](/C=C\CCl)[S@](C)=O

Atoms in the order of the SMILES: C17, C5, O2, C14, C1, C20, C16, Cl8, S11, C6, O22


atom,x (Å),y (Å),z (Å)
O1,-3.104,-1.653,-0.970
H2,2.429,1.196,1.960
C3,0.251,1.292,0.369
H4,3.056,1.907,-1.608
H5,-0.391,2.028,-0.112
C6,-1.640,-2.950,0.382
C7,1.692,1.517,0.009
H8,0.116,1.372,1.451
C9,1.986,1.830,-1.428
H10,1.484,-0.772,0.604
C11,-1.664,-0.330,0.343
H12,-1.475,-2.880,1.455
C13,-0.205,-0.101,-0.060
H14,-2.316,-3.765,0.142
H15,-0.138,-0.189,-1.152
C16,-2.205,-1.672,-0.153
H17,1.581,1.062,-2.089
H18,-0.665,-3.123,-0.069
O19,0.579,-1.103,0.564
H20,-1.711,-0.329,1.438
C21,2.661,1.398,0.922
O22,-2.451,0.703,-0.184
H23,-3.090,0.262,-0.763
H24,1.515,2.772,-1.713
H25,3.703,1.529,0.659

Bonds of each atom but hydrogen, with their lengths:
O1: C16 1.215
C3: H5 1.089, C7 1.502, H8 1.093, C13 1.527
C6: H12 1.088, H14 1.086, C16 1.496, H18 1.088
C7: C3 1.502, C9 1.500, C21 1.337
C9: H4 1.088, C7 1.500, H17 1.091, H24 1.091
C11: C13 1.531, C16 1.530, H20 1.096, O22 1.401
C13: C3 1.527, C11 1.531, H15 1.098, O19 1.417
C16: O1 1.215, C6 1.496, C11 1.530
O19: H10 0.964, C13 1.417
C21: H2 1.083, C7 1.337, H25 1.083
O22: C11 1.401, H23 0.969

Double bonds: O1=C16, C7=C21

C13 [C@@H]: H15, O19, C11 clockwise seen from C3
C11 [C@@H]: H20, O22, C16 clockwise seen from C13

SMILES: C=C(C)C[C@@H](O)[C@@H](O)C(C)=O

Atoms in the order of the SMILES: C21, C7, C9, C3, C13, O19, C11, O22, C16, C6, O1


atom,x (Å),y (Å),z (Å)
C1,2.415,2.142,-0.211
O2,3.190,1.994,0.707
H3,2.581,-0.243,0.416
C4,-3.838,-2.339,2.470
C5,0.201,0.114,1.814
C6,-1.587,-1.819,0.907
H7,1.799,-0.891,-1.031
H8,-0.256,-2.031,-0.759
H9,0.899,0.861,2.170
F10,2.138,0.900,-4.900
C11,0.460,-0.549,0.607
C12,-1.829,-1.151,2.102
H13,-3.376,-3.325,2.397
N14,1.618,1.159,-0.724
C15,0.696,1.433,-1.762
O16,1.082,0.834,-3.020
H17,-4.618,-2.360,3.224
H18,-4.271,-2.070,1.504
F19,1.247,2.725,-4.178
H20,-1.135,0.319,3.488
C21,-0.442,-1.507,0.171
C22,-0.927,-0.181,2.553
H23,0.578,2.507,-1.886
C24,1.855,1.589,-3.812
H25,-0.265,0.974,-1.546
C26,1.682,-0.201,-0.195
F27,3.004,1.948,-3.227
H28,-2.266,-2.571,0.537
H29,2.271,3.106,-0.719
O30,-2.906,-1.367,2.901

Bonds of each atom but hydrogen, with their lengths:
C1: O2 1.210, N14 1.366, H29 1.099
O2: C1 1.210
C4: H13 1.091, H17 1.085, H18 1.092, O30 1.414
C5: H9 1.083, C11 1.401, C22 1.380
C6: C12 1.390, C21 1.396, H28 1.079
F10: C24 1.319
C11: C5 1.401, C21 1.386, C26 1.503
C12: C6 1.390, C22 1.399, O30 1.358
N14: C1 1.366, C15 1.415, C26 1.461
C15: N14 1.415, O16 1.446, H23 1.088, H25 1.087
O16: C15 1.446, C24 1.340
F19: C24 1.339
C21: C6 1.396, H8 1.084, C11 1.386
C22: C5 1.380, C12 1.399, H20 1.081
C24: F10 1.319, O16 1.340, F19 1.339, F27 1.338
C26: H3 1.088, H7 1.090, C11 1.503, N14 1.461
F27: C24 1.338
O30: C4 1.414, C12 1.358

Double bond: C1=O2
Aromatic bonds: C5:C11, C5:C22, C6:C12, C6:C21, C11:C21, C12:C22

SMILES: COc1ccc(CN(C=O)COC(F)(F)F)cc1

Atoms in the order of the SMILES: C4, O30, C12, C22, C5, C11, C26, N14, C1, O2, C15, O16, C24, F10, F27, F19, C21, C6


atom,x (Å),y (Å),z (Å)
F1,0.305,-3.664,-0.767
C2,0.070,-0.206,-1.064
H3,-2.729,2.971,0.315
N4,-1.437,1.472,-0.317
C5,0.583,-2.479,-1.274
H6,1.661,0.359,2.433
F7,0.269,-2.483,-2.571
O8,-0.094,-1.554,-0.583
C9,-1.883,2.411,0.703
F10,1.911,-2.296,-1.203
H11,-2.187,1.888,1.611
C12,-0.452,0.734,-0.020
C13,1.278,-0.012,1.489
H14,2.054,0.082,0.730
H15,-0.520,-0.060,-1.962
H16,-1.088,3.104,0.975
H17,1.125,-0.024,-1.272
H18,0.984,-1.052,1.590
O19,0.151,0.811,1.191

Bonds of each atom but hydrogen, with their lengths:
F1: C5 1.319
C2: O8 1.441, C12 1.499, H15 1.084, H17 1.091
N4: C9 1.456, C12 1.266
C5: F1 1.319, F7 1.334, O8 1.338, F10 1.342
F7: C5 1.334
O8: C2 1.441, C5 1.338
C9: H3 1.086, N4 1.456, H11 1.091, H16 1.089
F10: C5 1.342
C12: C2 1.499, N4 1.266, O19 1.355
C13: H6 1.084, H14 1.090, H18 1.085, O19 1.427
O19: C12 1.355, C13 1.427

Double bond: N4=C12

N4=C12 Z: C9 and O19 on the same side

SMILES: C/N=C(/COC(F)(F)F)OC

Atoms in the order of the SMILES: C9, N4, C12, C2, O8, C5, F1, F10, F7, O19, C13